# Isomers of C8H9NO5, computed (gas phase, 298.15 K, ±0.2 kcal/mol)

{"isomer": "CC(=O)[C@H]1C(=O)NC(=O)[C@H]1CC(=O)O", "enthalpy_above_the_lowest_of_these_kcal_per_mol": 1.7}
{"isomer": "CC(=O)[C@H]1C(=O)NC(=O)[C@@H]1CC(=O)O", "enthalpy_above_the_lowest_of_these_kcal_per_mol": 0.0}